Calculated conformers (isolated molecules, atoms numbered as in the SMILES, hydrogens last, ±0.4 kJ/mol):

**C=C[C@@H](O)S/C=C/OC**

{"conformer": "1", "shape": "C1-C2-C3-O4 -6°; C2-C3-O4-H14 174°; C2-C3-S5-C6 -59°; C3-S5-C6-C7 115°; C6-C7-O8-C9 2°", "delta_e_kj_per_mol": 0.00}
{"conformer": "2", "shape": "C1-C2-C3-O4 0°; C2-C3-O4-H14 68°; C2-C3-S5-C6 169°; C3-S5-C6-C7 -116°; C6-C7-O8-C9 -1°", "delta_e_kj_per_mol": 0.63}
{"conformer": "3", "shape": "C1-C2-C3-O4 120°; C2-C3-O4-H14 66°; C2-C3-S5-C6 176°; C3-S5-C6-C7 -117°; C6-C7-O8-C9 -1°", "delta_e_kj_per_mol": 5.51}
{"conformer": "4", "shape": "C1-C2-C3-O4 138°; C2-C3-O4-H14 173°; C2-C3-S5-C6 79°; C3-S5-C6-C7 -103°; C6-C7-O8-C9 -1°", "delta_e_kj_per_mol": 5.74}
{"conformer": "5", "shape": "C1-C2-C3-O4 122°; C2-C3-O4-H14 72°; C2-C3-S5-C6 175°; C3-S5-C6-C7 107°; C6-C7-O8-C9 2°", "delta_e_kj_per_mol": 7.33}

**C=C[C@@H](O)S/C=C\OC**

{"conformer": "1", "shape": "C1-C2-C3-O4 -8°; C2-C3-O4-H14 177°; C2-C3-S5-C6 149°; C3-S5-C6-C7 47°; C6-C7-O8-C9 168°", "delta_e_kj_per_mol": 0.00}
{"conformer": "2", "shape": "C1-C2-C3-O4 -4°; C2-C3-O4-H14 168°; C2-C3-S5-C6 -60°; C3-S5-C6-C7 -174°; C6-C7-O8-C9 165°", "delta_e_kj_per_mol": 4.69}
{"conformer": "3", "shape": "C1-C2-C3-O4 126°; C2-C3-O4-H14 177°; C2-C3-S5-C6 152°; C3-S5-C6-C7 45°; C6-C7-O8-C9 166°", "delta_e_kj_per_mol": 5.83}
{"conformer": "4", "shape": "C1-C2-C3-O4 0°; C2-C3-O4-H14 70°; C2-C3-S5-C6 168°; C3-S5-C6-C7 -59°; C6-C7-O8-C9 -173°", "delta_e_kj_per_mol": 8.59}
{"conformer": "5", "shape": "C1-C2-C3-O4 1°; C2-C3-O4-H14 69°; C2-C3-S5-C6 170°; C3-S5-C6-C7 -56°; C6-C7-O8-C9 -177°", "delta_e_kj_per_mol": 8.60}

**C=C[C@@H](O)S/C=C/P(C)C**

{"conformer": "1", "shape": "C1-C2-C3-O4 -5°; C2-C3-O4-H15 172°; C2-C3-S5-C6 -60°; C3-S5-C6-C7 175°; C6-C7-P8-C9 130°", "delta_e_kj_per_mol": 0.00}
{"conformer": "2", "shape": "C1-C2-C3-O4 -5°; C2-C3-O4-H15 172°; C2-C3-S5-C6 -59°; C3-S5-C6-C7 -174°; C6-C7-P8-C9 128°", "delta_e_kj_per_mol": 0.01}
{"conformer": "3", "shape": "C1-C2-C3-O4 1°; C2-C3-O4-H15 69°; C2-C3-S5-C6 171°; C3-S5-C6-C7 -171°; C6-C7-P8-C9 -132°", "delta_e_kj_per_mol": 1.29}
{"conformer": "4", "shape": "C1-C2-C3-O4 125°; C2-C3-O4-H15 174°; C2-C3-S5-C6 -62°; C3-S5-C6-C7 160°; C6-C7-P8-C9 134°", "delta_e_kj_per_mol": 5.74}
{"conformer": "5", "shape": "C1-C2-C3-O4 119°; C2-C3-O4-H15 67°; C2-C3-S5-C6 178°; C3-S5-C6-C7 -174°; C6-C7-P8-C9 126°", "delta_e_kj_per_mol": 5.99}

**C=C[C@@H](O)S/C=C\P(C)C**

{"conformer": "1", "shape": "C1-C2-C3-O4 -3°; C2-C3-O4-H15 172°; C2-C3-S5-C6 -59°; C3-S5-C6-C7 175°; C6-C7-P8-C9 84°", "delta_e_kj_per_mol": 0.00}
{"conformer": "2", "shape": "C1-C2-C3-O4 1°; C2-C3-O4-H15 66°; C2-C3-S5-C6 171°; C3-S5-C6-C7 -160°; C6-C7-P8-C9 -177°", "delta_e_kj_per_mol": 1.00}
{"conformer": "3", "shape": "C1-C2-C3-O4 0°; C2-C3-O4-H15 69°; C2-C3-S5-C6 171°; C3-S5-C6-C7 -175°; C6-C7-P8-C9 -80°", "delta_e_kj_per_mol": 1.27}
{"conformer": "4", "shape": "C1-C2-C3-O4 -141°; C2-C3-O4-H15 179°; C2-C3-S5-C6 -64°; C3-S5-C6-C7 174°; C6-C7-P8-C9 -93°", "delta_e_kj_per_mol": 5.28}
{"conformer": "5", "shape": "C1-C2-C3-O4 125°; C2-C3-O4-H15 173°; C2-C3-S5-C6 -64°; C3-S5-C6-C7 167°; C6-C7-P8-C9 175°", "delta_e_kj_per_mol": 5.95}

**C=C[C@@H](O)S/C=C/c1ccc(N)cc1**

{"conformer": "1", "shape": "C1-C2-C3-O4 -7°; C2-C3-O4-H19 165°; C2-C3-S5-C6 -61°; C3-S5-C6-C7 -144°; C6-C7-C8-C9 -170°", "delta_e_kj_per_mol": 0.00}
{"conformer": "2", "shape": "C1-C2-C3-O4 -4°; C2-C3-O4-H19 170°; C2-C3-S5-C6 -59°; C3-S5-C6-C7 170°; C6-C7-C8-C9 -169°", "delta_e_kj_per_mol": 1.23}
{"conformer": "3", "shape": "C1-C2-C3-O4 -1°; C2-C3-O4-H19 74°; C2-C3-S5-C6 162°; C3-S5-C6-C7 13°; C6-C7-C8-C9 17°", "delta_e_kj_per_mol": 1.61}
{"conformer": "4", "shape": "C1-C2-C3-O4 3°; C2-C3-O4-H19 72°; C2-C3-S5-C6 172°; C3-S5-C6-C7 152°; C6-C7-C8-C9 177°", "delta_e_kj_per_mol": 3.13}
{"conformer": "5", "shape": "C1-C2-C3-O4 118°; C2-C3-O4-H19 67°; C2-C3-S5-C6 176°; C3-S5-C6-C7 -150°; C6-C7-C8-C9 4°", "delta_e_kj_per_mol": 5.71}

**C=C[C@@H](O)S/C=C\c1ccc(N)cc1**

{"conformer": "1", "shape": "C1-C2-C3-O4 -5°; C2-C3-O4-H19 168°; C2-C3-S5-C6 -62°; C3-S5-C6-C7 -165°; C6-C7-C8-C9 -22°", "delta_e_kj_per_mol": 0.00}
{"conformer": "2", "shape": "C1-C2-C3-O4 3°; C2-C3-O4-H19 68°; C2-C3-S5-C6 170°; C3-S5-C6-C7 -162°; C6-C7-C8-C9 -24°", "delta_e_kj_per_mol": 1.08}
{"conformer": "3", "shape": "C1-C2-C3-O4 1°; C2-C3-O4-H19 71°; C2-C3-S5-C6 172°; C3-S5-C6-C7 167°; C6-C7-C8-C9 22°", "delta_e_kj_per_mol": 1.78}
{"conformer": "4", "shape": "C1-C2-C3-O4 125°; C2-C3-O4-H19 173°; C2-C3-S5-C6 -64°; C3-S5-C6-C7 162°; C6-C7-C8-C9 -163°", "delta_e_kj_per_mol": 6.24}